# Calculated acidities (gas phase, 298.15 K, ±2 kJ/mol)

## CC(=O)NCN=CCN

| ion formed | atom | deprotonation enthalpy (kJ/mol) |
| --- | --- | --- |
| CC(=O)[N-]CN=CCN | N | 1487.8 |
| [CH2-]C(=O)NCN=CCN | C | 1543.4 |
| CC(=O)NCN=CC[NH-] | N | 1603.2 |

## CC(=O)c1cccc2cc(S)[nH]c12

| ion formed | atom | deprotonation enthalpy (kJ/mol) |
| --- | --- | --- |
| CC(=O)c1cccc2cc([S-])[nH]c12 | S | 1376.1 |
| CC(=O)c1cccc2cc(S)[n-]c12 | N | 1421.7 |
| [CH2-]C(=O)c1cccc2cc(S)[nH]c12 | C | 1486.2 |

## Cc1cccc(N=Cc2ccc(C=NO)cc2)c1

| ion formed | atom | deprotonation enthalpy (kJ/mol) |
| --- | --- | --- |
| Cc1cccc(N=Cc2ccc(C=N[O-])cc2)c1 | O | 1443.7 |

## CC(O)C=CC(=O)c1ccccc1

| ion formed | atom | deprotonation enthalpy (kJ/mol) |
| --- | --- | --- |
| CC([O-])C=CC(=O)c1ccccc1 | O | 1515.5 |

## CN(C)C(CC(=O)O)C(=O)NCS

| ion formed | atom | deprotonation enthalpy (kJ/mol) |
| --- | --- | --- |
| CN(C)C(CC(=O)[O-])C(=O)NCS | O | 1380.2 |
| CN(C)C(CC(=O)O)C(=O)[N-]CS | N | 1401.7 |
| CN(C)C(CC(=O)O)C(=O)NC[S-] | S | 1404.6 |
| CN(C)[C-](CC(=O)O)C(=O)NCS | C | 1442.4 |
| CN(C)C([CH-]C(=O)O)C(=O)NCS | C | 1470.5 |

## CC(C)(C)C1CCCC(C#N)O1

| ion formed | atom | deprotonation enthalpy (kJ/mol) |
| --- | --- | --- |
| CC(C)(C)C1CCC[C-](C#N)O1 | C | 1566.6 |

## NCC(C=O)CC1CO1

| ion formed | atom | deprotonation enthalpy (kJ/mol) |
| --- | --- | --- |
| NC[C-](C=O)CC1CO1 | C | 1487.8 |
| [NH-]CC(C=O)CC1CO1 | N | 1609.7 |